# Tautomeric equilibria (computed, gas phase, 298.15 K, ±0.018 eV)

tautomer A: tautomer B | ΔH (A to B) (eV) | ΔG (A to B) (eV)
c1ccc2[nH]nnc2c1: c1ccc2n[nH]nc2c1 | 0.012 | 0.037